# Tautomeric equilibria (computed, gas phase, 298.15 K, ±3 kJ/mol)

tautomer A: tautomer B, ΔH (A to B) (kJ/mol), ΔG (A to B) (kJ/mol)
CC(O)=Nc1cccc(S(C)(=O)=O)n1: CC(=O)Nc1cccc(S(C)(=O)=O)n1, -28, -31
C=C(O)N=c1cccc(S(C)(=O)=O)[nH]1: CC(=O)Nc1cccc(S(C)(=O)=O)n1, -148, -152
CC(=O)N=c1cccc(S(C)(=O)=O)[nH]1: CC(=O)Nc1cccc(S(C)(=O)=O)n1, -48, -50
C=C(O)Nc1cccc(S(C)(=O)=O)n1: CC(=O)Nc1cccc(S(C)(=O)=O)n1, -93, -97